# Bond dissociation enthalpies (calculated, gas phase, 298.15 K, some bonds left out, machine-learned potential, ±2 kJ/mol)

## 3-methoxycarbonylpyridine, COC(=O)c1cccnc1

bond	radicals formed	bond dissociation enthalpy (kJ/mol)
C-O	methyl radical, [CH3] + [O]C(=O)c1cccnc1	371.3
C-H	[CH2]OC(=O)c1cccnc1 + hydrogen atom, [H]	416.0
C-O	methoxy radical, C[O] + O=[C]c1cccnc1	423.0
C-H	COC(=O)c1cc[c]nc1 + hydrogen atom, [H]	450.1
C-C	CO[C]=O + [c]1cccnc1	450.2
C-H	COC(=O)c1[c]nccc1 + hydrogen atom, [H]	452.5
C-H	COC(=O)c1[c]ccnc1 + hydrogen atom, [H]	474.4
C-H	COC(=O)c1c[c]cnc1 + hydrogen atom, [H]	475.0

## COC(=O)c1cccnc1C

bond	radicals formed	bond dissociation enthalpy (kJ/mol)
C-O	methyl radical, [CH3] + Cc1ncccc1C([O])=O	363.7
C-H	[CH2]c1ncccc1C(=O)OC + hydrogen atom, [H]	381.5
C-C	COC(=O)c1[c]nccc1 + methyl radical, [CH3]	414.3
C-O	methoxy radical, C[O] + Cc1ncccc1[C]=O	414.8
C-H	[CH2]OC(=O)c1cccnc1C + hydrogen atom, [H]	415.2
C-C	CO[C]=O + Cc1[c]cccn1	441.4
C-H	COC(=O)c1cc[c]nc1C + hydrogen atom, [H]	447.5
C-H	COC(=O)c1[c]ccnc1C + hydrogen atom, [H]	471.4
C-H	COC(=O)c1c[c]cnc1C + hydrogen atom, [H]	475.6

## COC(=O)c1cccnc1C(=O)O

bond	radicals formed	bond dissociation enthalpy (kJ/mol)
C-O	methyl radical, [CH3] + [O]C(=O)c1cccnc1C(=O)O	378.6
C-C	COC(=O)c1[c]nccc1 + O=[C]O	407.7
C-O	methoxy radical, C[O] + O=[C]c1cccnc1C(=O)O	412.6
C-H	[CH2]OC(=O)c1cccnc1C(=O)O + hydrogen atom, [H]	419.7
C-C	CO[C]=O + O=C(O)c1[c]cccn1	435.9
C-O	COC(=O)c1cccnc1[C]=O + hydroxyl radical, [OH]	446.3
C-H	COC(=O)c1cc[c]nc1C(=O)O + hydrogen atom, [H]	457.9
O-H	COC(=O)c1cccnc1C([O])=O + hydrogen atom, [H]	471.6
C-H	COC(=O)c1[c]ccnc1C(=O)O + hydrogen atom, [H]	476.1
C-H	COC(=O)c1c[c]cnc1C(=O)O + hydrogen atom, [H]	478.6

## COC(=O)c1cccnc1C(=O)OO

bond	radicals formed	bond dissociation enthalpy (kJ/mol)
O-O	COC(=O)c1cccnc1C([O])=O + hydroxyl radical, [OH]	192.9
C-O	COC(=O)c1cccnc1[C]=O + [O]O	321.8
C-O	methyl radical, [CH3] + [O]C(=O)c1cccnc1C(=O)OO	379.0
O-H	COC(=O)c1cccnc1C(=O)O[O] + hydrogen atom, [H]	402.5
C-H	[CH2]OC(=O)c1cccnc1C(=O)OO + hydrogen atom, [H]	418.7
C-O	methoxy radical, C[O] + O=[C]c1cccnc1C(=O)OO	426.4
C-C	CO[C]=O + O=C(OO)c1[c]cccn1	437.2
C-H	COC(=O)c1cc[c]nc1C(=O)OO + hydrogen atom, [H]	454.1
C-H	COC(=O)c1c[c]cnc1C(=O)OO + hydrogen atom, [H]	477.2
C-H	COC(=O)c1[c]ccnc1C(=O)OO + hydrogen atom, [H]	477.7